Torsional profiles, calculated (isolated molecules, the rest relaxed at each angle, atoms numbered as in the SMILES, hydrogens last, from a machine-learned potential, ±0.004 eV):

COC(=O)c1cnc[nH]1:

| O2-C3-C5-C6 angle (degrees) | relative energy (eV) |
| --- | --- |
| 0 | 0.000 |
| 15 | 0.016 |
| 30 | 0.065 |
| 45 | 0.145 |
| 60 | 0.252 |
| 75 | 0.371 |
| 90 | 0.458 |
| 105 | 0.411 |
| 120 | 0.306 |
| 135 | 0.204 |
| 150 | 0.125 |
| 165 | 0.075 |
| 180 | 0.058 |
| 195 | 0.075 |
| 210 | 0.125 |
| 225 | 0.204 |
| 240 | 0.306 |
| 255 | 0.411 |
| 270 | 0.458 |
| 285 | 0.371 |
| 300 | 0.252 |
| 315 | 0.145 |
| 330 | 0.065 |
| 345 | 0.016 |

COC(=O)[C@@H]1C=CCC1:

| O2-C3-C5-C6 angle (degrees) | relative energy (eV) |
| --- | --- |
| 0 | 0.082 |
| 15 | 0.085 |
| 30 | 0.076 |
| 45 | 0.062 |
| 60 | 0.050 |
| 75 | 0.039 |
| 90 | 0.039 |
| 105 | 0.052 |
| 120 | 0.070 |
| 135 | 0.081 |
| 150 | 0.080 |
| 165 | 0.071 |
| 180 | 0.063 |
| 195 | 0.058 |
| 210 | 0.056 |
| 225 | 0.053 |
| 240 | 0.044 |
| 255 | 0.027 |
| 270 | 0.009 |
| 285 | 0.000 |
| 300 | 0.008 |
| 315 | 0.027 |
| 330 | 0.048 |
| 345 | 0.069 |

O=C1C[C@@H](O)C(=O)O1:

| C3-C4-O5-H12 angle (degrees) | relative energy (eV) |
| --- | --- |
| 0 | 0.221 |
| 15 | 0.202 |
| 30 | 0.173 |
| 45 | 0.145 |
| 60 | 0.123 |
| 75 | 0.107 |
| 90 | 0.091 |
| 105 | 0.067 |
| 120 | 0.039 |
| 135 | 0.014 |
| 150 | 0.000 |
| 165 | 0.000 |
| 180 | 0.014 |
| 195 | 0.041 |
| 210 | 0.074 |
| 225 | 0.107 |
| 240 | 0.130 |
| 255 | 0.141 |
| 270 | 0.145 |
| 285 | 0.151 |
| 300 | 0.165 |
| 315 | 0.186 |
| 330 | 0.209 |
| 345 | 0.223 |

ClCC1=NCCO1:

| Cl1-C2-C3-N4 angle (degrees) | relative energy (eV) |
| --- | --- |
| 0 | 0.065 |
| 15 | 0.069 |
| 30 | 0.083 |
| 45 | 0.095 |
| 60 | 0.090 |
| 75 | 0.062 |
| 90 | 0.027 |
| 105 | 0.003 |
| 120 | 0.000 |
| 135 | 0.017 |
| 150 | 0.052 |
| 165 | 0.093 |
| 180 | 0.116 |
| 195 | 0.093 |
| 210 | 0.052 |
| 225 | 0.017 |
| 240 | 0.000 |
| 255 | 0.003 |
| 270 | 0.027 |
| 285 | 0.062 |
| 300 | 0.090 |
| 315 | 0.095 |
| 330 | 0.083 |
| 345 | 0.069 |